Electron affinities of radicals (calculated, isolated molecules, 298.15 K, ±0.5 kcal/mol)

| radical | anion | electron affinity (kcal/mol) |
| --- | --- | --- |
| N#Cc1cscc1C[NH] | N#Cc1cscc1C[NH-] | 30.6 |